Isomers (calculated, gas phase, 298.15 K):

C10H13F2NO (±0.6 kcal/mol)

isomer                       enthalpy above the lowest of these (kcal/mol)
N[C@@](O)(Cc1ccccc1)CC(F)F   0.0
N[C@@](O)(CCc1ccccc1)C(F)F   2.6
COc1ccc([C@@H](N)CC(F)F)cc1  16.3

C7H10O2S (±0.5 kcal/mol)

isomer                   enthalpy above the lowest of these (kcal/mol)
O=C(O)CC(=S)CC1CC1       0.0
O=C(O)C(=S)CC1CCC1       0.2
CC(=O)OCC(=S)C1CC1       3.7
CC(=O)OC(=S)CC1CC1       6.2
C[S@@](=O)C(=C=O)CC1CC1  40.3

C12H18ClN5O3S3 (±0.3 kcal/mol)

isomer                                                      enthalpy above the lowest of these (kcal/mol)
CS[C@@H]1CN(C(=O)c2cnc(Cl)nn2)[C@H](S(=O)(=O)NC(C)(C)C)S1   0.0
CS[C@@H]1CN(C(=O)c2cnc(Cl)nn2)[C@@H](S(=O)(=O)NC(C)(C)C)S1  1.0

C7H7NO4S (±0.6 kcal/mol)

isomer                      enthalpy above the lowest of these (kcal/mol)
O=C(O)CN(C(=O)O)c1cccs1     0.0
O=C(O)C(Nc1cccs1)C(=O)O     6.9
NS(=O)(=O)c1cccc(C(=O)O)c1  8.7
COC#Cc1cnc(S(C)(=O)=O)o1    107.5

C12H23N (±0.6 kcal/mol)

isomer                               enthalpy above the lowest of these (kcal/mol)
CC(C)[C@@H]1CC[C@H]2CCNC[C@@H]2C1    0.0
CC[C@@]12CCCN[C@H]1[C@H](C)CCC2      0.5
CC[C@@]12CCCC[C@]1(CC)NCC2           5.5
CC(C)(C)[C@@H]1CCC[C@@H]2CCN[C@H]21  5.8
CN(C)[C@@H]1CC[C@H]2CCCC[C@@H]2C1    6.7
CNC1CC[C@@H]2CCCC[C@H]2CC1           8.9
CN(C)[C@@H]1CCC[C@H]2CCC[C@H]2C1     17.7
C1CCC[C@@H]2NCCCC[C@H]2CC1           19.0
C1CCC[C@@H]2CNCCC[C@@H]2CC1          21.9
CC(C)(C)[C@@H]1CCC[C@H](C2CC2)N1     22.0
CC(C)(C)C1CCN(C2CC2)CC1              28.4
CC(C)(C)N1CCC(C2CC2)CC1              29.9

C8H10ClN (±0.2 kcal/mol)

isomer               enthalpy above the lowest of these (kcal/mol)
N#CC/C=C(/CCl)C1CC1  0.0
N#CC/C=C(\CCl)C1CC1  0.7